Vibrations of OC/N=C\c1ccc(Cl)cc1, C8H8ClNO (computed, gas phase, harmonic)

Vibrational wavenumbers, cm⁻¹: 33, 84, 139, 154, 208, 234, 279, 319, 342, 417, 432, 474, 543, 618, 643, 712, 750, 824, 844, 851, 932, 973, 981, 987, 1034, 1090, 1115, 1122, 1132, 1202, 1221, 1260, 1310, 1330, 1349, 1411, 1435, 1454, 1518, 1530, 1614, 1642, 1699, 2988, 3060, 3100, 3182, 3209, 3216, 3224, 3822
Zero-point energy: 383.0 kJ/mol
Entropy at 298.15 K (vibrations below 60 cm^-1 counted as 60): 418.3 J/(mol K)
Rotational constants (GHz): 2.778, 0.397, 0.360